## Isomers (calculated, gas phase, 298.15 K)

### C10H17N3O2 (±1 kJ/mol)

| isomer | relative enthalpy (kJ/mol) |
| --- | --- |
| CN[C@@]12CCCC[C@@H]1O[C@@H](OCC#N)N2 | 0.0 |
| CN[C@@]12CCCC[C@@H]1O[C@H](OCC#N)N2 | 8.9 |
| CN[C@@]12CCCC[C@H]1O[C@H](OCC#N)N2 | 13.0 |
| CN[C@@]12CCCC[C@H]1O[C@@H](OCC#N)N2 | 16.9 |

### C11H11FO2 (±3 kJ/mol)

| isomer | relative enthalpy (kJ/mol) |
| --- | --- |
| O=C1O[C@@H](F)C[C@@H]1Cc1ccccc1 | 0.0 |
| O=C(OCC1CC1)c1cccc(F)c1 | 119.3 |
| O=C(/C=C/[C@@H](O)c1ccccc1)CF | 152.8 |

### C17H18N6O (±1.4 kJ/mol)

| isomer | relative enthalpy (kJ/mol) |
| --- | --- |
| c1cc(N[C@@H](Oc2cncnc2)[C@@H]2CCCN2)c2nccnc2c1 | 0.0 |
| c1cc(N[C@@H](Oc2cncnc2)[C@H]2CCCN2)c2nccnc2c1 | 4.1 |

### C13H13N (±1 kJ/mol)

| isomer | relative enthalpy (kJ/mol) |
| --- | --- |
| C#CC/N=C/C=C/Cc1ccccc1 | 0.0 |
| C#CC/N=C/C=C\Cc1ccccc1 | 0.4 |
| C#CC/N=C\C=C\Cc1ccccc1 | 9.3 |
| C#CC/N=C\C=C/Cc1ccccc1 | 20.0 |

### C15H21N9 (±1.4 kJ/mol)

| isomer | relative enthalpy (kJ/mol) |
| --- | --- |
| C(/NNc1nc[nH]n1)=C(/N[C@@]12CCC[C@@H]1CCN2)c1cnccn1 | 0.0 |
| C(/NNc1nc[nH]n1)=C(\N[C@@]12CCC[C@@H]1CCN2)c1cnccn1 | 4.7 |
| C(/NNc1nc[nH]n1)=C(/N[C@@]12CCC[C@H]1CCN2)c1cnccn1 | 47.2 |
| C(/NNc1nc[nH]n1)=C(\N[C@@]12CCC[C@H]1CCN2)c1cnccn1 | 50.3 |

### C11H17F3O (±3 kJ/mol)

| isomer | relative enthalpy (kJ/mol) |
| --- | --- |
| FC(F)(F)O[C@@H]1CCC[C@@H]2CCCC[C@H]21 | 0.0 |
| CC(C)(C)[C@@H]1C[C@H](C(F)(F)F)CCC1=O | 22.2 |
| CC(C)(C)[C@@H]1CCC(=O)[C@H](C(F)(F)F)C1 | 35.4 |
| FC(F)(F)[C@@H]1CCC[C@H]2CCCC[C@@H]2O1 | 60.2 |

### C4H8N2O3 (±0.8 kJ/mol)

| isomer | relative enthalpy (kJ/mol) |
| --- | --- |
| COC/N=C/C[N+](=O)[O-] | 0.0 |
| COC/N=C\C[N+](=O)[O-] | 14.8 |

### C10H10O2 (±0.9 kJ/mol)

| isomer | relative enthalpy (kJ/mol) |
| --- | --- |
| O=C(O)C[C@@H]1C=CC2=CC=C[C@@H]21 | 0.0 |
| O=C(O)C[C@@H]1C=CC2=CC=C[C@H]21 | 4.0 |